Proton affinities (calculated, isolated molecules, 298.15 K, ±0.5 kcal/mol)

CN(C)C(O)C=CC1CCC1

| ion formed | atom | proton affinity (kcal/mol) |
| --- | --- | --- |
| C[NH+](C)C(O)C=CC1CCC1 | N | 231.4 |

CN(C)C(O)C=CC1CO1

| ion formed | atom | proton affinity (kcal/mol) |
| --- | --- | --- |
| C[NH+](C)C(O)C=CC1CO1 | N | 234.3 |